Tautomers, computed (isolated molecules, 298.15 K, ±1.2 to 3 kJ/mol):

tautomer A                           tautomer B                      ΔH (A to B) (kJ/mol)  ΔG (A to B) (kJ/mol)
COC(=O)C1=C(Cc2ccccc2)C=CC(=S)C1     COC(=O)c1cc(S)ccc1Cc1ccccc1     -99                   -100
C#CC1CC(=C(C)O)CO1                   C#CC1CC(C(C)=O)CO1              -40                   -41
C#CC1CC(C(=C)O)CO1                   C#CC1CC(C(C)=O)CO1              -43                   -48
N#CC1CC(C(F)(F)F)=C(O)O1             N#CC1CC(C(F)(F)F)C(=O)O1        -81                   -80
NC1C=C(O)N(Cl)CC1                    NC1CCN(Cl)C(=O)C1               -84                   -83
COC(O)C=O                            COC(=O)CO                       -79                   -79
COC(O)=CO                            COC(=O)CO                       -116                  -118
OC=C1C=CC(=NC(F)=C2C=CC=N2)C=C1      O=Cc1ccc(N=C(F)c2ccc[nH]2)cc1   -181                  -182
O=Cc1ccc(N=C(F)C2C=CC=N2)cc1         O=Cc1ccc(N=C(F)c2ccc[nH]2)cc1   -97                   -97
O=CC1C=CC(=NC(F)=C2C=CC=N2)C=C1      O=Cc1ccc(N=C(F)c2ccc[nH]2)cc1   -199                  -198
O=Cc1ccc(NC(F)=C2C=CC=N2)cc1         O=Cc1ccc(N=C(F)c2ccc[nH]2)cc1   -65                   -66
COCOC(O)=C(N)OC(C)=O                 COCOC(=O)C(N)OC(C)=O            -100                  -100
COCOC(O)C(=N)OC(C)=O                 COCOC(=O)C(N)OC(C)=O            -66                   -67
C=C(O)OC(N)=C(O)OCOC                 COCOC(=O)C(N)OC(C)=O            -214                  -217
C=C(O)OC(N)C(=O)OCOC                 COCOC(=O)C(N)OC(C)=O            -111                  -117
C=NC(O)=CB(O)O                       C=NC(=O)CB(O)O                  -37                   -40
C=C(O)Oc1cc(S(C)(=O)=O)ccn1          CC(=O)Oc1cc(S(C)(=O)=O)ccn1     -91                   -95
CC(C)N=C(O)NC1CC1                    CC(C)NC(=O)NC1CC1               -78                   -78
CC(C)NC(O)=NC1CC1                    CC(C)NC(=O)NC1CC1               -69                   -69
C=C(O)OC1=C([N+](=O)[O-])CC(=O)C=C1  CC(=O)Oc1ccc(O)cc1[N+](=O)[O-]  -176                  -177
CC(=O)OC1=C([N+](=O)[O-])CC(=O)C=C1  CC(=O)Oc1ccc(O)cc1[N+](=O)[O-]  -73                   -71
C=C(O)Oc1ccc(O)cc1[N+](=O)[O-]       CC(=O)Oc1ccc(O)cc1[N+](=O)[O-]  -105                  -108
COC(O)C(=O)N(C)C                     COC(=O)C(O)N(C)C                7                     10
COC(O)=C(O)N(C)C                     COC(=O)C(O)N(C)C                -109                  -107